Computed electron affinities of radicals (isolated molecules, 298.15 K, machine-learned potential, ±2 kJ/mol)

| radical | anion | electron affinity (kJ/mol) |
| --- | --- | --- |
| N#Cn1c(N[NH])cc(F)c1CN | N#Cn1c(N[NH-])cc(F)c1CN | 118.8 |
| N#Cc1nsnc1N[NH] | N#Cc1nsnc1N[NH-] | 145.5 |
| N#Cn1c([N]N)cc(F)c1CN | N#Cn1c([N-]N)cc(F)c1CN | 176.1 |
| N#Cc1nsnc1[N]N | N#Cc1nsnc1[N-]N | 211.0 |